One bond to hydrogen stretched or pressed, calculated positions (pm) and forces (nN, ±0.014). Atoms in the order of the SMILES, hydrogens last

| molecule | bond | relaxed length (pm) | length (pm) | force on H, away from its neighbour (nN) | energy above the relaxed shape (zJ) |
| --- | --- | --- | --- | --- | --- |
| C#CC/C=C/C(C)C | C6–H14 | 109.4 | 142.2 | -6.786 | 152 |

# C#CC/C=C/C(C)C

Positions:
C1 63.1 86.7 349.7
C2 79.3 -13.3 284.6
C3 98.8 -134.1 204.7
C4 56.4 -121.5 60.7
C5 5.2 -12.5 4.0
C6 -35.9 -3.0 -139.8
C7 -185.1 27.8 -150.6
C8 45.8 104.3 -211.5
H9 48.9 174.3 408.0
H10 43.8 -216.3 251.4
H11 204.1 -162.6 209.1
H12 70.6 -211.0 1.0
H13 -8.6 76.7 64.4
H14 -10.6 -128.4 -201.8
H15 -207.7 123.2 -102.8
H16 -215.7 34.4 -255.0
H17 -244.8 -49.2 -101.9
H18 29.4 201.7 -165.2
H19 152.4 82.4 -206.9
H20 16.5 111.6 -316.3

Forces:
C1 -0.030 0.128 0.084
C2 0.021 -0.088 -0.065
C3 -0.035 0.020 0.033
C4 0.043 0.022 0.097
C5 0.130 -0.686 -0.303
C6 0.874 -4.514 -2.334
C7 0.132 -0.566 -0.243
C8 0.097 -0.509 -0.296
H9 0.011 -0.041 -0.029
H10 0.001 0.008 -0.011
H11 0.013 0.001 -0.011
H12 -0.032 0.060 -0.018
H13 -0.039 0.064 -0.081
H14 -1.202 5.976 2.983
H15 0.110 0.064 0.058
H16 -0.007 0.015 0.005
H17 0.016 0.040 -0.017
H18 -0.082 -0.012 0.103
H19 -0.025 0.008 0.007
H20 0.005 0.010 0.043